Conformers (calculated, isolated molecules, atoms numbered as in the SMILES, hydrogens last, from a machine-learned potential, ±0.1 kcal/mol)

**C=C/C=C(/CC)C(=O)c1ccco1**

conformer: shape | relative energy (kcal/mol)
- 1: C1-C2-C3-C4 -179°; C3-C4-C5-C6 -118°; C3-C4-C7-O8 -128°; C4-C7-C9-C10 -171° | 0.00
- 2: C1-C2-C3-C4 -179°; C3-C4-C5-C6 -118°; C3-C4-C7-O8 -123°; C4-C7-C9-C10 6° | 0.14
- 3: C1-C2-C3-C4 -179°; C3-C4-C5-C6 120°; C3-C4-C7-O8 -50°; C4-C7-C9-C10 170° | 0.59
- 4: C1-C2-C3-C4 179°; C3-C4-C5-C6 -104°; C3-C4-C7-O8 112°; C4-C7-C9-C10 1° | 0.98
- 5: C1-C2-C3-C4 -180°; C3-C4-C5-C6 -61°; C3-C4-C7-O8 -45°; C4-C7-C9-C10 172° | 1.68

**C=C/C=C(/CC=C)C(=O)B(O)O**

- 1: C1-C2-C3-C4 -178°; C3-C4-C5-C6 122°; C4-C5-C6-C7 119°; C3-C4-C8-O9 -37°; C4-C8-B10-O11 -8°; hydrogen bond O12-H···O9 2.17 Å | 0.00
- 2: C1-C2-C3-C4 180°; C3-C4-C5-C6 118°; C4-C5-C6-C7 -117°; C3-C4-C8-O9 -29°; C4-C8-B10-O11 -1°; hydrogen bond O12-H···O9 2.13 Å | 1.20
- 3: C1-C2-C3-C4 -179°; C3-C4-C5-C6 -79°; C4-C5-C6-C7 -133°; C3-C4-C8-O9 -37°; C4-C8-B10-O11 172°; hydrogen bond O11-H···O9 2.16 Å | 2.10
- 4: C1-C2-C3-C4 178°; C3-C4-C5-C6 119°; C4-C5-C6-C7 -116°; C3-C4-C8-O9 139°; C4-C8-B10-O11 175°; hydrogen bond O11-H···O9 2.24 Å | 2.21
- 5: C1-C2-C3-C4 178°; C3-C4-C5-C6 84°; C4-C5-C6-C7 116°; C3-C4-C8-O9 -153°; C4-C8-B10-O11 -174°; hydrogen bond O11-H···O9 2.14 Å | 2.62

**C=C/C=C(\CC=C)C(=O)B(O)O**

- 1: C1-C2-C3-C4 -179°; C3-C4-C5-C6 -83°; C4-C5-C6-C7 7°; C3-C4-C8-O9 179°; C4-C8-B10-O11 -2°; hydrogen bond O12-H···O9 2.09 Å | 0.00
- 2: C1-C2-C3-C4 180°; C3-C4-C5-C6 -87°; C4-C5-C6-C7 -114°; C3-C4-C8-O9 -178°; C4-C8-B10-O11 1°; hydrogen bond O12-H···O9 2.10 Å | 0.26
- 3: C1-C2-C3-C4 -180°; C3-C4-C5-C6 -110°; C4-C5-C6-C7 13°; C3-C4-C8-O9 17°; C4-C8-B10-O11 7°; hydrogen bond O12-H···O9 2.13 Å | 2.77
- 4: C1-C2-C3-C4 177°; C3-C4-C5-C6 105°; C4-C5-C6-C7 -120°; C3-C4-C8-O9 158°; C4-C8-B10-O11 -24°; hydrogen bond O12-H···O9 2.29 Å | 3.90
- 5: C1-C2-C3-C4 179°; C3-C4-C5-C6 -85°; C4-C5-C6-C7 -110°; C3-C4-C8-O9 -179°; C4-C8-B10-O11 92° | 8.13

**C=C/C=C(/CC=C)C(=O)C(=C)C**

- 1: C1-C2-C3-C4 -180°; C3-C4-C5-C6 -117°; C4-C5-C6-C7 -111°; C3-C4-C8-O9 -119°; C4-C8-C10-C11 10° | 0.00
- 2: C1-C2-C3-C4 180°; C3-C4-C5-C6 -119°; C4-C5-C6-C7 120°; C3-C4-C8-O9 -120°; C4-C8-C10-C11 12° | 0.31
- 3: C1-C2-C3-C4 -179°; C3-C4-C5-C6 9°; C4-C5-C6-C7 -116°; C3-C4-C8-O9 -117°; C4-C8-C10-C11 7° | 0.32
- 4: C1-C2-C3-C4 -179°; C3-C4-C5-C6 -12°; C4-C5-C6-C7 116°; C3-C4-C8-O9 -113°; C4-C8-C10-C11 4° | 0.63
- 5: C1-C2-C3-C4 -178°; C3-C4-C5-C6 110°; C4-C5-C6-C7 -9°; C3-C4-C8-O9 -58°; C4-C8-C10-C11 -23° | 0.88

**C=C/C=C(\CC=C)C(=O)C(=C)C**

- 1: C1-C2-C3-C4 180°; C3-C4-C5-C6 -82°; C4-C5-C6-C7 123°; C3-C4-C8-O9 150°; C4-C8-C10-C11 -36° | 0.00
- 2: C1-C2-C3-C4 -179°; C3-C4-C5-C6 -88°; C4-C5-C6-C7 10°; C3-C4-C8-O9 -151°; C4-C8-C10-C11 35° | 0.11
- 3: C1-C2-C3-C4 180°; C3-C4-C5-C6 99°; C4-C5-C6-C7 110°; C3-C4-C8-O9 150°; C4-C8-C10-C11 -35° | 0.16
- 4: C1-C2-C3-C4 -179°; C3-C4-C5-C6 -110°; C4-C5-C6-C7 118°; C3-C4-C8-O9 -152°; C4-C8-C10-C11 36° | 0.20
- 5: C1-C2-C3-C4 -178°; C3-C4-C5-C6 -88°; C4-C5-C6-C7 8°; C3-C4-C8-O9 -158°; C4-C8-C10-C11 -122° | 2.12

**C=C/C=C(/CC=C)C(=O)CC(=O)O**

- 1: C1-C2-C3-C4 179°; C3-C4-C5-C6 -115°; C4-C5-C6-C7 -124°; C3-C4-C8-O9 33°; C4-C8-C10-C11 166°; hydrogen bond O13-H···O9 1.71 Å | 0.00
- 2: C1-C2-C3-C4 -179°; C3-C4-C5-C6 -115°; C4-C5-C6-C7 -108°; C3-C4-C8-O9 -137°; C4-C8-C10-C11 -132°; hydrogen bond O13-H···O9 1.84 Å | 0.40
- 3: C1-C2-C3-C4 179°; C3-C4-C5-C6 100°; C4-C5-C6-C7 129°; C3-C4-C8-O9 36°; C4-C8-C10-C11 -88° | 1.51
- 4: C1-C2-C3-C4 39°; C3-C4-C5-C6 -115°; C4-C5-C6-C7 -108°; C3-C4-C8-O9 -133°; C4-C8-C10-C11 -142°; hydrogen bond O13-H···O9 1.80 Å | 1.65
- 5: C1-C2-C3-C4 -178°; C3-C4-C5-C6 -116°; C4-C5-C6-C7 -107°; C3-C4-C8-O9 -121°; C4-C8-C10-C11 -159° | 1.73